Proton affinities (computed, gas phase, 298.15 K, machine-learned potential, ±0.5 kcal/mol):

c1cnc2c(c1)NCO2:

ion formed: atom; proton affinity (kcal/mol)
c1c[nH+]c2c(c1)NCO2: N; 224.9
c1cnc2c(c1)[NH2+]CO2: N; 204.2
c1cnc2c(c1)NC[OH+]2: O; 181.7

c1cnc2c(c1)OCC2:

c1c[nH+]c2c(c1)OCC2: N; 224.6
c1cnc2c(c1)[OH+]CC2: O; 183.2

c1cnc2c(c1)SCC2:

c1c[nH+]c2c(c1)SCC2: N; 224.6
c1cnc2c(c1)[SH+]CC2: S; 196.2

c1cnc2c(n1)CC2:

c1c[nH+]c2c(n1)CC2: N; 214.0

c1cnc2c(n1)CCC2:

c1c[nH+]c2c(n1)CCC2: N; 217.6

c1cnc2c(n1)CCO2:

c1c[nH+]c2c(n1)CCO2: N; 216.2
c1c[nH+]c2c(n1)OCC2: N; 213.4
c1cnc2c(n1)CC[OH+]2: O; 180.9

c1cnc2cnoc2c1:

c1c[nH+]c2cnoc2c1: N; 212.3
c1cnc2c[nH+]oc2c1: N; 201.7

c1cnc2cnsc2c1:

c1c[nH+]c2cnsc2c1: N; 216.3
c1cnc2c[nH+]sc2c1: N; 209.8

c1cnc2cocc2n1:

c1c[nH+]c2cocc2n1: N; 210.7

c1cnc2cscc2n1:

c1c[nH+]c2cscc2n1: N; 215.3

c1cnc2csnc2c1:

c1c[nH+]c2csnc2c1: N; 219.4
c1cnc2cs[nH+]c2c1: N; 212.0

c1cnc2ncsc2c1:

c1c[nH+]c2ncsc2c1: N; 223.3
c1cnc2[nH+]csc2c1: N; 218.0